## Geometry (calculated, gas phase, Å, at the energy minimum)

27
C11H12N2O2
N -0.793 1.705 -3.400
N -1.130 3.693 -0.552
C -1.688 1.194 -1.159
C 1.398 -2.834 1.915
C 0.381 -1.976 1.513
H 2.076 0.948 1.572
H 0.400 0.634 -1.050
C 0.613 -0.607 1.382
O -2.595 0.343 -3.182
H 1.202 -3.892 2.016
H -0.288 1.325 1.249
C 2.907 -0.968 2.066
O -2.923 0.790 -0.644
C -0.477 0.309 0.898
H -0.606 -2.371 1.305
C -1.425 2.601 -0.791
H -0.838 1.655 -4.402
C -1.744 1.063 -2.698
C -0.551 0.306 -0.627
H -1.442 -0.002 1.298
C 2.665 -2.332 2.192
H -0.250 2.437 -2.978
H -0.747 -0.705 -0.992
H 3.887 -0.569 2.286
H 3.456 -2.996 2.511
C 1.886 -0.114 1.662
H -3.372 0.363 -1.392

Structure: N#C[C@](O)(CCc1ccccc1)C(N)=O

38
C16H18N2OS
H 0.735 1.149 1.034
H -4.648 0.894 -0.337
H 3.957 -4.460 -3.399
H -3.363 0.346 3.151
N 0.546 0.346 0.462
H -4.823 0.571 2.196
H -5.364 2.935 1.245
C 5.236 -1.723 -1.873
C 2.828 -1.888 -1.474
C 2.898 0.446 0.046
C 5.200 -2.872 -2.620
H -2.714 2.710 2.754
O -1.100 -1.161 -0.059
H 6.105 -3.260 -3.065
S -3.406 2.936 -0.130
C 4.055 -0.025 -0.506
C 1.668 -0.237 -0.144
C -3.592 1.140 -0.207
C 1.636 -1.389 -0.894
C 2.820 -3.074 -2.250
C -3.740 2.387 2.565
H 1.883 -3.594 -2.394
C -3.780 0.884 2.300
C 4.057 -1.207 -1.286
H 2.911 1.354 0.637
H -4.265 4.264 1.612
N -1.607 0.696 1.181
C -0.747 -0.124 0.469
H -4.310 2.604 3.471
H -3.143 -0.622 0.910
H -3.051 0.806 -1.091
H 0.708 -1.917 -1.037
H -1.368 1.677 1.163
H 6.168 -1.193 -1.723
C -3.034 0.453 1.040
H 4.985 0.507 -0.352
C 3.977 -3.554 -2.809
C -4.316 3.195 1.412

Structure: O=C(Nc1ccc2ccccc2c1)N[C@H]1CCCSC1

20
C7H11NO
H -3.546 0.239 0.396
H -1.666 1.489 -0.322
H 1.657 1.079 0.368
H 0.136 -2.328 -0.056
N 2.275 1.008 -1.618
C 0.399 -1.279 -0.097
H -0.074 1.162 -1.215
H 2.707 0.359 -2.263
C -2.985 0.051 1.311
C 1.685 -0.951 -0.275
C -0.719 -0.349 0.114
H 2.843 1.847 -1.631
C -0.823 0.839 -0.504
C -1.798 -0.836 1.030
O -1.717 -1.940 1.533
H 2.388 -1.763 -0.424
H -3.624 -0.451 2.031
C 2.264 0.431 -0.264
H -2.668 1.014 1.710
H 3.264 0.381 0.177

Structure: C=C(/C=C\CN)C(C)=O

40
C12H24NOPS
H -0.337 -0.922 2.472
C -0.044 -0.270 0.422
H -1.336 -2.792 -1.102
H 2.651 1.786 -0.397
C -1.571 -0.242 0.204
H -0.861 2.181 -0.109
H 1.744 0.038 3.425
H 1.083 3.763 0.264
H 2.142 -1.045 2.104
H 2.672 0.034 -0.274
O 0.691 3.277 -0.466
H -0.272 0.815 2.260
H -0.623 2.681 -2.460
C -0.289 -2.699 -1.391
H 3.461 0.995 1.845
H -0.835 -2.978 1.460
S 0.668 0.707 -2.107
H -1.985 0.569 0.817
C 1.662 -0.093 2.344
N 0.103 2.147 0.192
H -3.248 -0.393 -1.075
C -0.829 1.617 -2.563
H -1.960 -1.156 0.661
C -2.148 1.245 -1.860
C -2.195 -0.128 -1.197
C 0.236 -3.032 1.256
C 0.714 0.905 -0.274
H -2.939 1.289 -2.611
P 0.772 -1.914 -0.110
H -1.773 -0.858 -1.880
C 2.395 1.029 1.620
H 0.119 -3.704 -1.519
H -2.416 2.012 -1.127
H 0.467 -4.047 0.930
H 2.020 1.990 1.980
H -0.908 1.405 -3.629
C 0.189 -0.124 1.947
C 2.196 0.936 0.110
H -0.201 -2.175 -2.338
H 0.785 -2.846 2.176

Structure: CP(C)[C@]12CCCCS[C@]1(NO)CCCC2

20
C5H10O5
H -2.787 1.060 2.923
O -0.740 -0.743 -1.038
H 0.518 -1.746 -2.349
H 3.111 -0.896 -1.733
O -0.272 0.170 1.042
H 1.886 0.187 -2.393
C 0.122 0.110 -0.364
C 1.516 -0.465 -0.376
C -1.790 0.669 2.762
H -1.053 1.286 3.271
O 1.472 -1.849 -2.396
H -1.710 -0.340 3.161
H 2.155 0.248 0.145
O -2.259 1.011 0.428
O 0.150 1.384 -0.887
C 2.041 -0.708 -1.784
C -1.492 0.646 1.297
H -0.752 1.725 -0.879
H -1.620 -0.349 -1.009
H 1.506 -1.400 0.181

Structure: CC(=O)OC(O)(O)CCO

32
C10H17F3OS
S -2.345 -2.159 -0.518
H -3.081 -1.158 -2.570
C -1.884 0.289 -1.457
H 0.467 0.301 -2.801
C -2.417 -0.472 1.674
H -1.339 -1.479 -2.600
H 0.893 1.645 -1.733
H -0.715 -1.527 1.118
H -0.868 1.066 0.282
C 1.016 0.577 -1.902
H 2.754 -1.689 0.151
H 3.452 -0.472 1.215
H -2.813 0.723 -1.091
C 0.535 -0.219 -0.693
H 0.571 -1.286 -0.938
C -0.910 0.136 -0.288
H 2.842 1.359 2.355
H -1.494 0.945 -2.232
C 1.856 1.731 2.064
H 3.358 -0.164 -0.517
F -1.721 0.282 2.544
H 1.859 2.815 2.129
H 2.069 0.389 -2.099
O 1.538 1.397 0.731
C -2.162 -1.106 -1.991
C 1.461 -0.004 0.510
H 1.108 1.331 2.755
F -3.416 0.285 1.217
F -2.959 -1.472 2.375
C 2.840 -0.617 0.326
C -1.497 -0.986 0.587
H 0.999 -0.462 1.395

Structure: CO[C@H](C)[C@H](C)[C@H]1CCS[C@@H]1C(F)(F)F